Computed vibrations (gas phase, harmonic):

**CC(C)(C)[C@@H]1C[C@@H](/C=N\O)C[C@@](N)(O)C1, C11H22N2O2**

Vibrational wavenumbers, cm⁻¹: 23, 61, 73, 119, 149, 169, 196, 233, 244, 249, 268, 273, 282, 306, 311, 331, 338, 366, 372, 400, 414, 441, 447, 483, 496, 533, 542, 558, 683, 705, 778, 811, 849, 854, 876, 890, 913, 930, 938, 946, 949, 956, 958, 1011, 1028, 1042, 1050, 1069, 1096, 1128, 1149, 1175, 1178, 1220, 1232, 1246, 1273, 1281, 1286, 1307, 1322, 1337, 1349, 1354, 1382, 1396, 1402, 1403, 1405, 1412, 1430, 1450, 1480, 1486, 1490, 1492, 1498, 1503, 1514, 1518, 1528, 1659, 1703, 3021, 3025, 3028, 3032, 3034, 3037, 3051, 3057, 3088, 3090, 3096, 3098, 3102, 3104, 3114, 3115, 3118, 3181, 3493, 3582, 3815, 3848
Zero-point energy: 868.0 kJ/mol
Entropy at 298.15 K (vibrations below 60 cm^-1 counted as 60): 524.8 J/(mol K)
Rotational constants (GHz): 0.884, 0.408, 0.332

**C1CC1[C@@H]1CC[C@@H]([C@H]2CO2)C1, C10H16O**

Vibrational wavenumbers, cm⁻¹: 24, 73, 95, 140, 158, 237, 255, 299, 359, 427, 481, 524, 577, 630, 744, 784, 828, 838, 852, 878, 902, 914, 932, 956, 964, 985, 1008, 1026, 1046, 1052, 1073, 1097, 1130, 1135, 1140, 1152, 1162, 1172, 1191, 1203, 1224, 1241, 1265, 1283, 1291, 1309, 1312, 1333, 1347, 1360, 1392, 1439, 1447, 1473, 1490, 1494, 1508, 1520, 1537, 3009, 3025, 3034, 3048, 3052, 3092, 3097, 3108, 3112, 3117, 3137, 3139, 3145, 3204, 3226, 3239
Zero-point energy: 636.9 kJ/mol
Entropy at 298.15 K (vibrations below 60 cm^-1 counted as 60): 423.1 J/(mol K)
Rotational constants (GHz): 2.434, 0.594, 0.553

**CO[C@@H](C=O)S(=O)(=O)c1onnc1/C=N\O, C6H7N3O6S**

Vibrational wavenumbers, cm⁻¹: 15, 31, 38, 68, 86, 107, 130, 170, 173, 182, 202, 210, 220, 243, 314, 325, 338, 411, 445, 451, 500, 522, 555, 573, 596, 638, 663, 705, 742, 846, 907, 964, 978, 988, 1010, 1075, 1080, 1153, 1188, 1198, 1228, 1242, 1251, 1332, 1334, 1359, 1394, 1396, 1408, 1479, 1486, 1500, 1523, 1570, 1699, 1780, 3000, 3038, 3039, 3133, 3176, 3225, 3831
Zero-point energy: 397.5 kJ/mol
Entropy at 298.15 K (vibrations below 60 cm^-1 counted as 60): 541.2 J/(mol K)
Rotational constants (GHz): 0.949, 0.314, 0.304

**C=CCC(=O)N(C)CBr, C6H10BrNO**

Vibrational wavenumbers, cm⁻¹: 49, 59, 80, 97, 105, 139, 223, 308, 345, 388, 427, 464, 568, 591, 636, 720, 814, 910, 922, 944, 965, 1013, 1026, 1102, 1145, 1160, 1194, 1264, 1276, 1309, 1325, 1342, 1429, 1452, 1459, 1486, 1502, 1516, 1526, 1689, 1747, 3041, 3062, 3114, 3118, 3135, 3139, 3161, 3184, 3225, 3237
Zero-point energy: 407.5 kJ/mol
Entropy at 298.15 K (vibrations below 60 cm^-1 counted as 60): 439.1 J/(mol K)
Rotational constants (GHz): 1.388, 0.741, 0.561

**CN(C)/C=N\CCO, C5H12N2O**

Vibrational wavenumbers, cm⁻¹: 42, 69, 102, 150, 161, 205, 248, 296, 332, 416, 483, 513, 549, 717, 848, 878, 946, 958, 1034, 1084, 1097, 1108, 1118, 1132, 1175, 1229, 1261, 1276, 1364, 1385, 1391, 1441, 1446, 1455, 1477, 1483, 1498, 1508, 1514, 1516, 1532, 1710, 2993, 2996, 2998, 3010, 3055, 3088, 3091, 3100, 3104, 3145, 3202, 3766
Zero-point energy: 464.7 kJ/mol
Entropy at 298.15 K (vibrations below 60 cm^-1 counted as 60): 406.1 J/(mol K)
Rotational constants (GHz): 5.589, 0.897, 0.827

**COC[C@@H]1NC(=O)[C@H]1[C@@H]1CO1, C7H11NO3**

Vibrational wavenumbers, cm⁻¹: 38, 56, 98, 98, 104, 138, 217, 248, 285, 341, 385, 408, 430, 522, 606, 672, 738, 856, 875, 900, 952, 957, 995, 1061, 1086, 1091, 1115, 1153, 1160, 1170, 1181, 1184, 1193, 1217, 1232, 1257, 1270, 1291, 1304, 1379, 1386, 1444, 1469, 1483, 1501, 1509, 1522, 1537, 1852, 2976, 3002, 3020, 3060, 3076, 3093, 3119, 3130, 3147, 3216, 3631
Zero-point energy: 475.1 kJ/mol
Entropy at 298.15 K (vibrations below 60 cm^-1 counted as 60): 445.5 J/(mol K)
Rotational constants (GHz): 1.713, 0.644, 0.497